## Reaction enthalpies from bond strengths, computed (isolated molecules, 298.15 K, bond dissociation enthalpies in kcal/mol, machine-learned potential, ±0.6 kcal/mol)

N#Cc1ccc(CC(C#N)C(=O)O)cc1 + BrBr -> N#CC(CBr)C(=O)O + N#Cc1ccc(Br)cc1
Broken: C-C in N#Cc1ccc(CC(C#N)C(=O)O)cc1 105.2, Br-Br in BrBr 46.0
Formed: C-Br in N#CC(CBr)C(=O)O 70.1, C-Br in N#Cc1ccc(Br)cc1 81.7
ΔH = 151.2 - 151.8 = -0.6 kcal/mol

COC(=O)CC(O)CC=O + OO -> COC(=O)CC(O)O + O=CCO
Broken: C-C in COC(=O)CC(O)CC=O 80.0, O-O in OO 50.1
Formed: C-O in COC(=O)CC(O)O 99.3, C-O in O=CCO 88.3
ΔH = 130.1 - 187.6 = -57.5 kcal/mol